## Calculated isomers (isolated molecules, 298.15 K)

### C10H21N3 (±1 kJ/mol)

| isomer | ΔH relative to the lowest isomer listed (kJ/mol) |
| --- | --- |
| CC(C)[C@@H]1CN[C@@H]2N[C@H](N)C[C@H]2C1 | 14 |
| CC(C)[C@@H]1CN[C@@H]2N[C@@H](N)C[C@H]2C1 | 10 |
| CC(C)[C@@H]1CN[C@@H]2N[C@@H](N)C[C@@H]2C1 | 3 |
| CC(C)[C@@H]1CN[C@@H]2N[C@H](N)C[C@@H]2C1 | 0 |

### C16H25N3O2S (±1.3 kJ/mol)

| isomer | ΔH relative to the lowest isomer listed (kJ/mol) |
| --- | --- |
| CC(C)c1nnc(C(=O)O[C@@]23CCCCC[C@H]2CCCN3)s1 | 12 |
| CC(C)c1nnc(C(=O)O[C@@]23CCCCC[C@@H]2CCCN3)s1 | 0 |

### C14H23N5S (±4 kJ/mol)

| isomer | ΔH relative to the lowest isomer listed (kJ/mol) |
| --- | --- |
| NN[C@@H]1CCNC[C@@H]2C[C@H](SCc3cccnn3)C[C@H]21 | 111 |
| Cc1nnnn1CCC[C@@H]1CC[C@@]23CC[C@@H]2SC[C@@H]3N1 | 28 |
| NN[C@@]1(CSc2cccnc2)C[C@H]2NCCC[C@@H]2CN1 | 1 |
| C1C[C@@H]2C[C@@H]3C[C@@H](NCc4nnns4)CC[C@H]3N[C@H]2C1 | 0 |

### C10H17NO (±0.9 kJ/mol)

| isomer | ΔH relative to the lowest isomer listed (kJ/mol) |
| --- | --- |
| CC(=O)[C@@]12CC[C@H]1C[C@H](CN)C2 | 104 |
| CC(=O)[C@@]12CC[C@H]1C[C@@H](CN)C2 | 98 |
| CC(=O)[C@@]12CC[C@@H]1C[C@H](CN)C2 | 9 |
| CC(=O)[C@@]12CC[C@@H]1C[C@@H](CN)C2 | 0 |

### C13H13F2N3OS (±4 kJ/mol)

| isomer | ΔH relative to the lowest isomer listed (kJ/mol) |
| --- | --- |
| C#Cc1nnc(C(F)(F)C(=O)[C@@H]2C[C@H]3CCNC[C@H]32)s1 | 415 |
| C=CO/N=C(\C[C@@H](c1ccsn1)C(F)F)c1ccc[nH]1 | 276 |
| NC(=O)C(F)(F)c1ccc(NCc2cccc(N)c2)s1 | 23 |
| CC(=O)Nc1c(C(F)F)cccc1[C@@H](C)c1cnsn1 | 0 |

### C12H12O2 (±1 kJ/mol)

| isomer | ΔH relative to the lowest isomer listed (kJ/mol) |
| --- | --- |
| C=C[C@@H](O/C=C\C=O)c1ccccc1 | 11 |
| C=C[C@@H](O/C=C/C=O)c1ccccc1 | 0 |

### C13H14N4O3 (±4 kJ/mol)

| isomer | ΔH relative to the lowest isomer listed (kJ/mol) |
| --- | --- |
| N#C[C@@H]1C[C@@H](C#Cc2c[nH]c(O/C=N\O)c2)C[C@@H]1NO | 561 |
| O=[N+]([O-])c1ccccc1OC[C@@H]1NCCc2cn[nH]c21 | 380 |
| CC(=O)c1nc(CCO)oc1/N=C/c1cc(C)cnn1 | 178 |
| COC[C@@H]1Nc2ccc3nncnc3c2[C@H]1C(=O)OC | 144 |
| CNc1nncnc1O[C@@H](C(=O)OC)c1ccccc1 | 120 |
| CCOc1ccc(NC(=O)OCc2cccnn2)nc1 | 111 |
| O=C(O[C@@H]1CCOC1)c1ccccc1Nc1nnc[nH]1 | 65 |
| Cn1nccc1C(=O)N[C@@]1(C(N)=O)Cc2ccoc2C1 | 49 |
| CCC(=O)c1ncnc2c([C@@H](N)C(=O)OC)cncc12 | 23 |
| CN(C)c1ccc(OC(=O)n2ccnc2)cc1C(N)=O | 0 |

### C7H13NO4S (±1 kJ/mol)

| isomer | ΔH relative to the lowest isomer listed (kJ/mol) |
| --- | --- |
| CN(C)[C@@H]1C[C@H](S(C)(=O)=O)OC1=O | 7 |
| CN(C)[C@@H]1C[C@@H](S(C)(=O)=O)OC1=O | 0 |